Reaction thermochemistry (calculated, gas phase, 298.15 K, ±2 kJ/mol)

reaction	ΔH (kJ/mol)
CN(CCC#N)N=O + ClCl = CN(N=O)C(Cl)CC#N + Cl	-109.6
CN(CCC#N)N=O + ClCl = N#CCCN(CCl)N=O + Cl	-109.5
CN(CCC#N)N=O + C = CCC#N + CN(C)N=O	15.0
CN(CCC#N)N=O + O = CN(CCC(N)=O)N=O	-81.4
CN(CCCO)N=O = C=CCN(C)N=O + O	49.4
CN(CCCO)N=O = CN(CCC=O)N=O + [H][H]	86.4
CN(CCCO)N=O + C = CCCN(C)N=O + CO	34.1
CN(CCCO)N=O + C = CCN(C)N=O + CCO	23.4